## Calculated electron affinities of radicals (isolated molecules, 298.15 K, machine-learned potential, ±0.03 eV)

{"radical": "FC(F)(F)n1ccnc1[N]CC1CCC1", "anion": "FC(F)(F)n1ccnc1[N-]CC1CCC1", "electron_affinity_ev": 2.110}